## Reaction enthalpies from bond strengths (calculated, gas phase, 298.15 K, bond dissociation enthalpies in kJ/mol, from a machine-learned potential, ±2 kJ/mol)

COC(=O)CC(=O)F + Br (hydrogen bromide) → COC(=O)CC(=O)Br + F (hydrogen fluoride); broken C-F in COC(=O)CC(=O)F 503.4, Br-H in Br (hydrogen bromide) 364.7; formed C-Br in COC(=O)CC(=O)Br 286.4, F-H in F (hydrogen fluoride) 570.3; ΔH 868.1 - 856.7 = 11.4 kJ/mol

CP(C)CC(=O)F + C (methane) → CF (fluoromethane) + CP(C)CC=O; broken F-C in CP(C)CC(=O)F 502.3, C-H in C (methane) 438.0; formed F-C in CF (fluoromethane) 461.5, C-H in CP(C)CC=O 370.1; ΔH 940.3 - 831.6 = 108.7 kJ/mol

Cc1ccc(CC(=O)F)cc1 + C (methane) → CC(=O)Cc1ccc(C)cc1 + F (hydrogen fluoride); broken C-F in Cc1ccc(CC(=O)F)cc1 505.7, C-H in C (methane) 438.0; formed C-C in CC(=O)Cc1ccc(C)cc1 355.1, F-H in F (hydrogen fluoride) 570.3; ΔH 943.7 - 925.4 = 18.3 kJ/mol